## Bond dissociation enthalpies of O=[N+]([O-])C=CCCl (calculated, isolated molecules, 298.15 K, ±0.4 kcal/mol)

| bond | radicals formed | bond dissociation enthalpy (kcal/mol) |
| --- | --- | --- |
| C-C | [CH]=C[N+](=O)[O-] + [CH2]Cl | 101.1 |
| C-Cl | [CH2]C=C[N+](=O)[O-] + chlorine atom ([Cl]) | 66.7 |
| C-H | O=[N+]([O-])[C]=CCCl + hydrogen atom ([H]) | 117.7 |
| C-H | O=[N+]([O-])C=[C]CCl + hydrogen atom ([H]) | 111.5 |
| C-H | O=[N+]([O-])C=C[CH]Cl + hydrogen atom ([H]) | 82.3 |
| C-N | O=[N+][O-] + [CH]=CCCl | 70.9 |